## Bond strengths of COC(=O)CC(Br)CN, computed (gas phase, 298.15 K, some bonds left out, ±2 kJ/mol)

{"bond": "C-O", "radicals_formed": "methyl radical ([CH3]) + NCC(Br)CC([O])=O", "bond_dissociation_enthalpy_kj_per_mol": 369.9}
{"bond": "C-O", "radicals_formed": "methoxy radical (C[O]) + NCC(Br)C[C]=O", "bond_dissociation_enthalpy_kj_per_mol": 418.9}
{"bond": "C-C", "radicals_formed": "CO[C]=O + [CH2]C(Br)CN", "bond_dissociation_enthalpy_kj_per_mol": 381.8}
{"bond": "C-C", "radicals_formed": "[CH2]C(=O)OC + NC[CH]Br", "bond_dissociation_enthalpy_kj_per_mol": 358.9}
{"bond": "C-Br", "radicals_formed": "COC(=O)C[CH]CN + bromine atom ([Br])", "bond_dissociation_enthalpy_kj_per_mol": 301.7}
{"bond": "C-C", "radicals_formed": "COC(=O)C[CH]Br + [CH2]N", "bond_dissociation_enthalpy_kj_per_mol": 350.1}
{"bond": "C-N", "radicals_formed": "[CH2]C(Br)CC(=O)OC + amino radical ([NH2])", "bond_dissociation_enthalpy_kj_per_mol": 356.8}
{"bond": "C-H", "radicals_formed": "COC(=O)[CH]C(Br)CN + hydrogen atom ([H])", "bond_dissociation_enthalpy_kj_per_mol": 394.1}
{"bond": "C-H", "radicals_formed": "COC(=O)C[C](Br)CN + hydrogen atom ([H])", "bond_dissociation_enthalpy_kj_per_mol": 408.1}
{"bond": "C-H", "radicals_formed": "COC(=O)CC(Br)[CH]N + hydrogen atom ([H])", "bond_dissociation_enthalpy_kj_per_mol": 364.5}
{"bond": "N-H", "radicals_formed": "COC(=O)CC(Br)C[NH] + hydrogen atom ([H])", "bond_dissociation_enthalpy_kj_per_mol": 422.8}